Conformers, calculated (gas phase, atoms numbered as in the SMILES, hydrogens last, ±0.4 kJ/mol)

CS(=O)(=O)N1C[C@@H]([N+](=O)[O-])CC1=O:

conformer: shape | energy above the lowest (kJ/mol)
1: C1-S2-N5-C6 -129°; C6-C7-N8-O9 83° | 0.00
2: C1-S2-N5-C6 -116°; C6-C7-N8-O9 57° | 0.21
3: C1-S2-N5-C6 -120°; C6-C7-N8-O9 64° | 5.47
4: C1-S2-N5-C6 139°; C6-C7-N8-O9 68° | 5.50

CC(=O)Nc1cnc2c(n1)CC[C@@H]2C(C)C:

1: C1-C2-N4-C5 177°; C2-N4-C5-C6 1°; C12-C13-C14-C15 -61° | 0.00
2: C1-C2-N4-C5 -178°; C2-N4-C5-C6 -1°; C12-C13-C14-C15 -61° | 1.52
3: C1-C2-N4-C5 -178°; C2-N4-C5-C6 -1°; C12-C13-C14-C15 49° | 1.67
4: C1-C2-N4-C5 -177°; C2-N4-C5-C6 -2°; C12-C13-C14-C15 -171° | 3.41
5: C1-C2-N4-C5 2°; C2-N4-C5-C6 179°; C12-C13-C14-C15 72° | 13.34

COC(=O)[C@@H]1[C@@H]([C@H](O)c2nn[nH]n2)SCC[C@@H]1C:

1: C1-O2-C3-O4 -2°; O2-C3-C5-C6 -162°; C5-C6-C7-O8 -175°; C6-C7-O8-H25 -60°; C6-C7-C9-N10 -76°; C3 on C5 equatorial; C7 on C6 equatorial; C18 on C17 axial | 0.00
2: C1-O2-C3-O4 -1°; O2-C3-C5-C6 -161°; C5-C6-C7-O8 -174°; C6-C7-O8-H25 -75°; C6-C7-C9-N10 99°; C3 on C5 equatorial; C7 on C6 equatorial; C18 on C17 axial | 2.51
3: C1-O2-C3-O4 -1°; O2-C3-C5-C6 -134°; C5-C6-C7-O8 46°; C6-C7-O8-H25 -110°; C6-C7-C9-N10 113°; C3 on C5 equatorial; C7 on C6 equatorial; C18 on C17 axial; hydrogen bond O8-H···N10 2.13 Å | 3.41
4: C1-O2-C3-O4 -1°; O2-C3-C5-C6 -156°; C5-C6-C7-O8 26°; C6-C7-O8-H25 -152°; C6-C7-C9-N10 -45°; C3 on C5 equatorial; C7 on C6 equatorial; C18 on C17 axial; hydrogen bond O8-H···N13 2.22 Å | 8.86

OCC[C@@H](CO)COC(F)(F)F:

1: H13-O1-C2-C3 68°; O1-C2-C3-C4 71°; C2-C3-C4-C5 -66°; C3-C4-C5-O6 77°; C4-C5-O6-H21 -68°; hydrogen bond O6-H···O1 1.85 Å | 0.00
2: H13-O1-C2-C3 -79°; O1-C2-C3-C4 54°; C2-C3-C4-C5 52°; C3-C4-C5-O6 -80°; C4-C5-O6-H21 174°; hydrogen bond O1-H···O6 2.05 Å | 2.40
3: H13-O1-C2-C3 175°; O1-C2-C3-C4 76°; C2-C3-C4-C5 -68°; C3-C4-C5-O6 73°; C4-C5-O6-H21 -69°; hydrogen bond O6-H···O1 1.85 Å | 3.52
4: H13-O1-C2-C3 -93°; O1-C2-C3-C4 -79°; C2-C3-C4-C5 49°; C3-C4-C5-O6 55°; C4-C5-O6-H21 -82°; hydrogen bond O6-H···O1 2.03 Å | 3.62
5: H13-O1-C2-C3 -176°; O1-C2-C3-C4 -75°; C2-C3-C4-C5 73°; C3-C4-C5-O6 -77°; C4-C5-O6-H21 65°; hydrogen bond O6-H···O1 1.84 Å | 6.60